# Geometry of CSc1c(O)ccc2onc(S(N)(=O)=O)c12, C8H8N2O4S2, calculated (isolated molecules, Å, at the energy minimum)

Rotational constants (GHz): 0.676, 0.404, 0.278

24
CSc1c(O)ccc2onc(S(N)(=O)=O)c12
C 2.249 0.017 2.104
H -0.565 0.532 3.416
C -2.311 -1.064 1.381
S -1.694 0.640 1.366
H -1.814 -1.644 2.154
C 0.860 0.232 2.235
H -0.809 -0.509 -4.115
H -3.374 -0.995 1.601
C 2.849 -0.090 0.868
C 0.642 0.244 -0.136
N 1.258 0.131 -2.321
C 0.246 0.295 -1.512
N -1.120 0.408 -3.828
H -2.175 -1.508 0.400
H 2.832 -0.061 3.010
C 2.009 0.031 -0.237
O -2.141 -0.587 -1.834
O 0.379 0.319 3.494
H -0.549 1.153 -4.202
H 3.910 -0.253 0.759
S -1.355 0.532 -2.231
O -1.742 1.871 -1.962
C 0.027 0.344 1.126
O 2.389 -0.038 -1.536